Computed bond lengths and angles (gas phase, atoms numbered as in the SMILES, hydrogens last):

C#C[C@@H](CO)CCCO

bond	length (Å)
C1#C2	1.207
C2-C3	1.466
C3-C4	1.530
C4-O5	1.420
C3-C6	1.537
C6-C7	1.536
C7-C8	1.523
C8-O9	1.413

angle	value (degrees)
C1-C2-C3	175.8
C2-C3-C4	108.6
C2-C3-C6	109.8
C4-C3-C6	113.6
C3-C4-O5	111.9
C3-C6-C7	115.0
C6-C7-C8	114.3
C7-C8-O9	114.3

C#CCCSC(=O)CS

bond	length (Å)
C1#C2	1.205
C2-C3	1.461
C3-C4	1.528
C4-S5	1.802
S5-C6	1.766
C6=O7	1.207
C6-C8	1.511
C8-S9	1.813

angle	value (degrees)
C1-C2-C3	178.0
C2-C3-C4	110.8
C3-C4-S5	112.2
C4-S5-C6	99.2
S5-C6-O7	123.8
S5-C6-C8	113.6
O7-C6-C8	122.5
C6-C8-S9	109.9

CS(=O)(=O)c1cccc(/C=C/CC2CC2)c1

bond	length (Å)
C1-S2	1.768
S2=O3	1.433
S2=O4	1.434
S2-C5	1.765
C5:C6	1.393
C6:C7	1.388
C7:C8	1.391
C8:C9	1.398
C9-C10	1.468
C10=C11	1.337
C11-C12	1.496
C12-C13	1.509
C13-C14	1.500
C14-C15	1.506
C9:C16	1.399
C16:C5	1.386
C15-C13	1.502

angle	value (degrees)
C1-S2-O3	107.6
C1-S2-O4	107.6
C1-S2-C5	103.2
O3-S2-O4	120.7
O3-S2-C5	108.2
O4-S2-C5	108.2
S2-C5-C6	119.2
S2-C5-C16	118.9
C6-C5-C16	122.0
C5-C6-C7	118.3
C6-C7-C8	120.1
C7-C8-C9	121.6
C8-C9-C10	119.3
C8-C9-C16	118.1

CS(=O)(=O)c1cccc(/C=C\CC2CC2)c1

bond	length (Å)
C1-S2	1.768
S2=O3	1.434
S2=O4	1.433
S2-C5	1.765
C5:C6	1.390
C6:C7	1.390
C7:C8	1.389
C8:C9	1.400
C9-C10	1.470
C10=C11	1.341
C11-C12	1.500
C12-C13	1.508
C13-C14	1.499
C14-C15	1.507
C9:C16	1.397
C16:C5	1.390
C15-C13	1.502

angle	value (degrees)
C1-S2-O3	107.6
C1-S2-O4	107.7
C1-S2-C5	103.3
O3-S2-O4	120.7
O3-S2-C5	108.1
O4-S2-C5	108.1
S2-C5-C6	119.4
S2-C5-C16	118.8
C6-C5-C16	121.9
C5-C6-C7	118.4
C6-C7-C8	120.2
C7-C8-C9	121.5
C8-C9-C10	119.4
C8-C9-C16	118.1

C=C/C(O)=C\C(=O)Cc1ccc(C(F)(F)F)cc1

bond	length (Å)
C1=C2	1.338
C2-C3	1.460
C3-O4	1.354
C3=C5	1.353
C5-C6	1.466
C6=O7	1.220
C6-C8	1.524
C8-C9	1.507
C9:C10	1.397
C10:C11	1.386
C11:C12	1.392
C12-C13	1.499
C13-F14	1.342
C13-F15	1.338
C13-F16	1.337
C12:C17	1.388
C17:C18	1.390
C18:C9	1.392

angle	value (degrees)
C1-C2-C3	123.9
C2-C3-O4	118.3
C2-C3-C5	125.1
O4-C3-C5	116.6
C3-C5-C6	126.4
C5-C6-O7	125.5
C5-C6-C8	114.5
O7-C6-C8	120.0
C6-C8-C9	110.0
C8-C9-C10	119.6
C8-C9-C18	121.5
C10-C9-C18	118.9
C9-C10-C11	120.6
C10-C11-C12	119.7

C[P@@H]c1ccc(C#N)cc1

bond	length (Å)
C1-P2	1.845
P2-C3	1.827
C3:C4	1.397
C4:C5	1.388
C5:C6	1.395
C6-C7	1.434
C7#N8	1.158
C6:C9	1.396
C9:C10	1.386
C10:C3	1.399

angle	value (degrees)
C1-P2-C3	99.6
P2-C3-C4	123.0
P2-C3-C10	118.4
C4-C3-C10	118.6
C3-C4-C5	120.9
C4-C5-C6	119.7
C5-C6-C7	119.9
C5-C6-C9	120.1
C7-C6-C9	120.0
C6-C7-N8	179.8
C6-C9-C10	119.6
C9-C10-C3	121.0